**Isomers (calculated, isolated molecules, 298.15 K, machine-learned potential, ±0.2 kcal/mol)**

C13H20N2OS3:

| isomer | ΔH relative to the lowest isomer listed (kcal/mol) |
| --- | --- |
| C[C@]1(C=O)CCC[C@H]([C@H](N)SCSc2ccsn2)C1 | 0.0 |
| C[C@]1(C=O)CCC[C@H]([C@@H](N)SCSc2ccsn2)C1 | 1.3 |
| C[C@]1(C=O)CCC[C@@H]([C@@H](N)SCSc2ccsn2)C1 | 2.7 |
| C[C@]1(C=O)CCC[C@@H]([C@H](N)SCSc2ccsn2)C1 | 3.7 |

C6H12N2OS:

| isomer | ΔH relative to the lowest isomer listed (kcal/mol) |
| --- | --- |
| N[C@H]1CCS[C@H](/C=N/O)C1 | 0.0 |
| N[C@H]1CCS[C@@H](/C=N/O)C1 | 0.2 |
| N[C@H]1CCS[C@@H](/C=N\O)C1 | 0.7 |
| N[C@H]1CCS[C@H](/C=N\O)C1 | 0.8 |